Vibrations (calculated, gas phase, harmonic)

CS(=O)(=O)[C@H]1CCC[C@]1(O)Cl, C6H11ClO3S:

Frequencies (harmonic, cm-1): 43, 89, 135, 167, 197, 208, 244, 267, 291, 344, 349, 382, 420, 476, 514, 562, 625, 672, 710, 774, 783, 859, 894, 918, 927, 979, 989, 1009, 1038, 1059, 1108, 1139, 1165, 1213, 1241, 1255, 1295, 1316, 1332, 1340, 1351, 1357, 1362, 1456, 1464, 1471, 1488, 1495, 1517, 3064, 3079, 3083, 3088, 3091, 3128, 3143, 3152, 3168, 3189, 3624
Zero-point energy: 4.779 eV
Entropy at 298.15 K (vibrations below 60 cm^-1 counted as 60): 436.1 J/(mol K)
Rotational constants (GHz): 1.189, 0.792, 0.596

C#C[C@H]1CN1C=C, C6H7N:

Frequencies (harmonic, cm-1): 97, 152, 194, 271, 318, 484, 527, 601, 631, 670, 727, 754, 820, 874, 925, 986, 1005, 1040, 1117, 1129, 1153, 1172, 1320, 1344, 1385, 1448, 1503, 1680, 2177, 3123, 3162, 3174, 3189, 3225, 3260, 3464
Zero-point energy: 3.044 eV
Entropy at 298.15 K (vibrations below 60 cm^-1 counted as 60): 343.9 J/(mol K)
Rotational constants (GHz): 4.371, 2.245, 1.728